Computed geometry of c1nc2c(s1)CC[C@H]2OC[C@@H]1CCCSC1, C12H17NOS2 (gas phase, Å, at the energy minimum)

Rotational constants (GHz): 0.912, 0.203, 0.191

33
c1nc2c(s1)CC[C@H]2OC[C@@H]1CCCSC1 C12H17NOS2
C -2.09 3.27 -1.38
N -2.19 2.40 -0.42
C -2.19 1.14 -0.97
C -2.09 1.06 -2.32
S -1.98 2.62 -2.99
C -2.04 -0.35 -2.82
C -2.49 -1.12 -1.55
C -2.18 -0.23 -0.34
O -0.90 -0.57 0.14
C -0.57 0.10 1.35
C 0.89 -0.18 1.69
C 1.82 0.42 0.63
C 3.29 0.24 0.96
C 3.69 -1.22 1.08
S 2.80 -2.07 2.41
C 1.13 -1.68 1.85
H -2.08 4.34 -1.22
H -1.03 -0.63 -3.12
H -2.70 -0.54 -3.67
H -2.01 -2.09 -1.44
H -3.57 -1.28 -1.60
H -2.92 -0.34 0.46
H -1.22 -0.27 2.15
H -0.73 1.17 1.24
H 1.09 0.30 2.65
H 1.59 1.48 0.52
H 1.60 -0.05 -0.33
H 3.53 0.75 1.90
H 3.90 0.71 0.18
H 3.50 -1.75 0.14
H 4.75 -1.33 1.31
H 0.46 -2.09 2.61
H 0.93 -2.20 0.92